# Vibrations of CC(=O)c1ccc(C=O)o1, C7H6O3 (computed, isolated molecules, harmonic)

Harmonic vibrations (cm^-1): 69, 96, 124, 124, 200, 229, 259, 359, 415, 539, 579, 630, 638, 677, 762, 839, 917, 942, 974, 1001, 1005, 1033, 1046, 1131, 1239, 1251, 1302, 1382, 1399, 1433, 1471, 1481, 1550, 1616, 1745, 1751, 2972, 3052, 3123, 3173, 3269, 3281
Zero-point energy: 306 kJ/mol
Entropy at 298.15 K (vibrations below 60 cm^-1 counted as 60): 398.8 J/(mol K)
Rotational constants (GHz): 3.724, 0.766, 0.638